**Computed dissociation curves (isolated molecules, molecules kept rigid in the shapes that they have in contact, zero with the same shapes far apart, from a machine-learned potential, ±0.1 kcal/mol)**

CCC=C=C[SiH3] and CF, Si···C:

| distance (Å) | interaction energy (kcal/mol) |
| --- | --- |
| 3.46 | -1.8 |
| 3.66 | -2.5 |
| 3.86 | -2.7 |
| 4.06 | -2.5 |
| 4.26 | -2.3 |
| 4.56 | -1.9 |
| 4.86 | -1.6 |
| 5.36 | -1.2 |
| 5.86 | -0.9 |
| 6.86 | -0.5 |
| 7.86 | -0.2 |
| 9.86 | 0.0 |

C/N=C/O and COC, H···O:

| distance (Å) | interaction energy (kcal/mol) |
| --- | --- |
| 1.35 | -1.1 |
| 1.55 | -7.5 |
| 1.75 | -8.8 |
| 1.95 | -8.1 |
| 2.15 | -6.8 |
| 2.45 | -4.9 |
| 2.75 | -3.4 |
| 3.25 | -1.9 |
| 3.75 | -1.0 |
| 4.75 | -0.4 |
| 5.75 | -0.1 |
| 7.75 | 0.0 |

CCCP(C)C and c1ccncc1, P···C:

| distance (Å) | interaction energy (kcal/mol) |
| --- | --- |
| 3.27 | -2.4 |
| 3.47 | -4.3 |
| 3.67 | -4.7 |
| 3.87 | -4.5 |
| 4.07 | -3.9 |
| 4.37 | -3.1 |
| 4.67 | -2.3 |
| 5.17 | -1.4 |
| 5.67 | -0.9 |
| 6.67 | -0.4 |
| 7.67 | -0.2 |
| 9.67 | -0.1 |

C/C=C/CC=O and O, O···H:

| distance (Å) | interaction energy (kcal/mol) |
| --- | --- |
| 1.54 | -2.3 |
| 1.74 | -5.9 |
| 1.94 | -6.7 |
| 2.14 | -6.3 |
| 2.34 | -5.5 |
| 2.64 | -4.2 |
| 2.94 | -3.1 |
| 3.44 | -1.9 |
| 3.94 | -1.2 |
| 4.94 | -0.5 |
| 5.94 | -0.3 |
| 7.94 | -0.1 |

C/C=C/[S@@](C)=O and C=C, O···C:

| distance (Å) | interaction energy (kcal/mol) |
| --- | --- |
| 2.99 | -1.3 |
| 3.19 | -2.6 |
| 3.39 | -2.9 |
| 3.59 | -2.7 |
| 3.79 | -2.4 |
| 4.09 | -1.9 |
| 4.39 | -1.4 |
| 4.89 | -0.8 |
| 5.39 | -0.5 |
| 6.39 | -0.2 |
| 7.39 | -0.1 |
| 9.39 | 0.0 |

CO[C@@](C)(O)S and CCO, H···O:

| distance (Å) | interaction energy (kcal/mol) |
| --- | --- |
| 1.41 | -3.3 |
| 1.61 | -9.3 |
| 1.81 | -10.6 |
| 2.01 | -9.9 |
| 2.21 | -8.5 |
| 2.51 | -6.4 |
| 2.81 | -4.6 |
| 3.31 | -2.6 |
| 3.81 | -1.4 |
| 4.81 | -0.5 |
| 5.81 | -0.2 |
| 7.81 | 0.0 |